Calculated conformers of CC(C)[C@H]1CCC[C@H](C)CC1 (gas phase, atoms numbered as in the SMILES, hydrogens last, ±0.4 kJ/mol)

conformer: shape; energy above the lowest (kJ/mol)
- 1: C1-C2-C4-C5 -69°; 0.00
- 2: C1-C2-C4-C5 171°; 2.32
- 3: C1-C2-C4-C5 173°; 3.40
- 4: C1-C2-C4-C5 61°; 5.32
- 5: C1-C2-C4-C5 -167°; 5.62